Tautomeric equilibria, calculated (gas phase, 298.15 K, machine-learned potential, ±0.016 eV)

tautomer A: tautomer B, ΔH (A to B) (eV), ΔG (A to B) (eV), B at equilibrium (%)
O=CCC(O)C(=O)O: O=C(O)C(O)C=CO, 0.287, 0.300, <1
O=CCC(O)C(=O)O: O=CCC(O)=C(O)O, 0.978, 0.948, <1
O=CCC(O)C(=O)O: O=C(C=CO)C(O)O, 0.520, 0.525, <1
O=CCC(O)C(=O)O: O=CCC(=O)C(O)O, 0.678, 0.668, <1